**Calculated bonds broken and formed (gas phase, 298.15 K, bond dissociation enthalpies in kJ/mol, ±1.8 kJ/mol)**

O=CCN=C=S + Cl -> O=CCl + CN=C=S; broken C-C in O=CCN=C=S 300, Cl-H in Cl 431; formed C-Cl in O=CCl 347, C-H in CN=C=S 382; ΔH 731 - 729 = 2 kJ/mol

O=[N+]([O-])CN=C=S + CCl -> CN=C=S + O=[N+]([O-])CCl; broken N-C in O=[N+]([O-])CN=C=S 291, C-Cl in CCl 350; formed N-C in CN=C=S 305, C-Cl in O=[N+]([O-])CCl 323; ΔH 641 - 628 = 13 kJ/mol

OCN=C=S + ClCl -> OC(Cl)N=C=S + Cl; broken C-H in OCN=C=S 367, Cl-Cl in ClCl 242; formed C-Cl in OC(Cl)N=C=S 306, H-Cl in Cl 431; ΔH 609 - 737 = -128 kJ/mol